# Electron affinities of radicals (calculated, isolated molecules, 298.15 K, machine-learned potential, ±2 kJ/mol)

radical: anion, electron affinity (kJ/mol)
[CH2]S(=O)C(C[N+](=O)[O-])=NC: [CH2-]S(=O)C(C[N+](=O)[O-])=NC, 246